Conformers (computed, gas phase, atoms numbered as in the SMILES, hydrogens last, ±0.1 kcal/mol)

CO[C@H]1C(=O)NC(=O)[C@@H]1F

| conformer | shape | relative energy (kcal/mol) |
| --- | --- | --- |
| 1 | C1-O2-C3-C4 80° | 0.00 |
| 2 | C1-O2-C3-C4 170° | 1.18 |
| 3 | C1-O2-C3-C4 -52° | 2.15 |

N#CCNC(=O)NCO

| conformer | shape | relative energy (kcal/mol) |
| --- | --- | --- |
| 1 | C2-C3-N4-C5 -86°; C3-N4-C5-O6 -11°; N4-C5-N7-C8 172°; C5-N7-C8-O9 -64°; N7-C8-O9-H16 70° | 0.00 |
| 2 | C2-C3-N4-C5 96°; C3-N4-C5-O6 14°; N4-C5-N7-C8 175°; C5-N7-C8-O9 -65°; N7-C8-O9-H16 69° | 0.63 |
| 3 | C2-C3-N4-C5 -84°; C3-N4-C5-O6 -11°; N4-C5-N7-C8 16°; C5-N7-C8-O9 -71°; N7-C8-O9-H16 -57°; hydrogen bond N4-H···O9 2.13 Å | 1.04 |
| 4 | C2-C3-N4-C5 168°; C3-N4-C5-O6 -8°; N4-C5-N7-C8 18°; C5-N7-C8-O9 -73°; N7-C8-O9-H16 -60°; hydrogen bond N4-H···O9 2.17 Å | 1.65 |
| 5 | C2-C3-N4-C5 -79°; C3-N4-C5-O6 -158°; N4-C5-N7-C8 175°; C5-N7-C8-O9 -63°; N7-C8-O9-H16 68°; hydrogen bond O9-H···O6 2.26 Å | 1.89 |

O=C(OC[C@H]1CO1)OC[C@H]1CO1

| conformer | shape | relative energy (kcal/mol) |
| --- | --- | --- |
| 1 | O1-C2-O3-C4 -2°; C2-O3-C4-C5 -86°; O3-C4-C5-C6 99°; O1-C2-O8-C9 -3°; C2-O8-C9-C10 -86° | 0.00 |
| 2 | O1-C2-O3-C4 -3°; C2-O3-C4-C5 -84°; O3-C4-C5-C6 102°; O1-C2-O8-C9 0°; C2-O8-C9-C10 78° | 0.36 |
| 3 | O1-C2-O3-C4 -2°; C2-O3-C4-C5 -85°; O3-C4-C5-C6 101°; O1-C2-O8-C9 -11°; C2-O8-C9-C10 -93° | 0.40 |
| 4 | O1-C2-O3-C4 -10°; C2-O3-C4-C5 -95°; O3-C4-C5-C6 -25°; O1-C2-O8-C9 0°; C2-O8-C9-C10 -79° | 0.42 |
| 5 | O1-C2-O3-C4 -1°; C2-O3-C4-C5 77°; O3-C4-C5-C6 82°; O1-C2-O8-C9 0°; C2-O8-C9-C10 -180° | 0.69 |